Distorted molecules: calculated positions (bohr) and forces (hartree/bohr, ±0.00018); atoms in the order of the SMILES, hydrogens last

**CC(C)OC(=O)C[Si](C)(C)C**

Energy above the relaxed shape: 0.0290 hartree

Positions:
C1 5.365 0.050 -0.572
C2 4.639 -1.826 1.524
C3 5.823 -1.290 4.010
O4 1.816 -1.440 1.994
C5 0.251 -2.529 0.343
O6 0.991 -3.919 -1.458
C7 -2.430 -1.963 0.834
Si8 -3.531 0.925 -1.027
C9 -3.295 0.134 -4.555
C10 -1.504 3.697 -0.284
C11 -6.888 1.522 -0.251
H12 5.104 1.960 0.082
H13 4.411 -0.301 -2.274
H14 7.397 -0.241 -0.883
H15 4.819 -3.721 0.918
H16 5.167 -2.582 5.472
H17 5.476 0.639 4.725
H18 7.842 -1.597 3.870
H19 -3.611 -3.560 0.301
H20 -2.696 -1.485 2.881
H21 -4.386 -1.531 -4.942
H22 -3.833 1.567 -5.569
H23 -1.204 -0.394 -4.998
H24 0.496 3.279 -0.763
H25 -1.563 4.142 1.742
H26 -2.135 5.283 -1.293
H27 -7.579 3.148 -1.341
H28 -8.128 -0.130 -0.660
H29 -7.078 1.917 1.805

Forces:
C1 0.0286 -0.0168 0.0333
C2 -0.0443 0.0381 -0.0104
C3 0.0053 0.0032 0.0182
O4 0.0195 -0.0044 -0.0047
C5 0.0273 -0.0458 -0.0461
O6 -0.0177 0.0402 0.0483
C7 -0.0088 0.0166 0.0182
Si8 0.0054 -0.0147 -0.0220
C9 0.0742 -0.0800 0.0753
C10 0.0186 -0.0256 0.0197
C11 -0.0125 -0.0050 0.0124
H12 -0.0032 0.0069 0.0014
H13 -0.0152 -0.0051 -0.0209
H14 -0.0035 0.0038 -0.0030
H15 0.0043 -0.0192 -0.0058
H16 -0.0031 -0.0014 -0.0021
H17 0.0010 -0.0073 -0.0089
H18 0.0059 0.0027 -0.0011
H19 0.0015 -0.0003 0.0003
H20 0.0012 -0.0063 -0.0164
H21 -0.0074 -0.0077 -0.0039
H22 -0.0306 0.0813 -0.0625
H23 -0.0360 0.0106 0.0061
H24 -0.0123 0.0041 0.0013
H25 0.0002 -0.0006 -0.0040
H26 -0.0064 0.0241 -0.0154
H27 -0.0003 -0.0036 0.0048
H28 0.0097 0.0112 0.0007
H29 -0.0013 0.0010 -0.0126

**O=C(Cc1ccc(F)cc1)NCCCl**

Energy above the relaxed shape: 0.3820 hartree

Positions:
O1 0.956 5.368 2.049
C2 -0.036 2.946 1.721
C3 -2.001 2.879 -0.385
C4 -2.423 0.110 -0.974
C5 -1.133 -1.058 -3.165
C6 -1.834 -3.295 -4.258
C7 -3.118 -4.737 -2.663
F8 -3.686 -7.261 -3.232
C9 -4.776 -4.157 -0.560
C10 -4.268 -1.684 0.456
N11 1.253 0.873 2.092
C12 4.084 1.232 3.369
C13 6.029 2.499 1.106
Cl14 6.418 0.018 -1.098
H15 -3.709 3.525 1.249
H16 -2.084 4.042 -1.588
H17 -0.126 0.466 -4.103
H18 -0.793 -4.034 -5.349
H19 -5.691 -5.157 0.308
H20 -5.594 -0.758 2.298
H21 1.029 -1.018 1.399
H22 4.341 -0.284 4.253
H23 3.776 2.815 4.552
H24 5.214 3.946 0.232
H25 7.795 2.239 2.052

Forces:
O1 -0.0440 -0.1139 0.0116
C2 0.0688 0.1375 -0.0774
C3 -0.0627 -0.1933 0.2786
C4 -0.0421 -0.0744 -0.0252
C5 -0.0416 0.0999 0.0471
C6 -0.0855 0.0870 0.1597
C7 -0.1114 -0.0797 0.0472
F8 0.0213 0.0147 -0.0133
C9 0.2449 0.2730 -0.1571
C10 -0.0101 0.0508 -0.0029
N11 0.0877 -0.0450 0.0465
C12 -0.0752 0.1626 -0.1391
C13 -0.0109 -0.1424 0.0847
Cl14 -0.0025 -0.0114 -0.0238
H15 0.0295 -0.0176 -0.0549
H16 0.0068 0.1652 -0.1719
H17 0.0114 -0.0133 -0.0090
H18 0.1330 -0.0999 -0.1694
H19 -0.1803 -0.2077 0.1561
H20 0.0449 -0.0311 -0.0589
H21 -0.0102 0.0518 0.0098
H22 0.0414 -0.1303 0.0629
H23 -0.0024 0.0125 0.0182
H24 -0.0233 0.0699 -0.0234
H25 0.0125 0.0350 0.0039